## Computed bond strengths of CS(=O)(=O)C1CCC1 (isolated molecules, 298.15 K, ±1.9 kJ/mol)

bond: radicals formed | bond dissociation enthalpy (kJ/mol)
C-S: [CH3] + O=[S](=O)C1CCC1 | 300.0
C-S: C[S](=O)=O + [CH]1CCC1 | 310.4
C-H: [CH2]S(=O)(=O)C1CCC1 + [H] | 437.6
C-H: CS(=O)(=O)[C]1CCC1 + [H] | 420.1
C-H: CS(=O)(=O)C1[CH]CC1 + [H] | 417.1
C-H: CS(=O)(=O)C1C[CH]C1 + [H] | 420.7